## Conformers, computed (gas phase, atoms numbered as in the SMILES, hydrogens last, ±0.4 kJ/mol)

### C[S@](=O)[C@H](CO)COc1ccccc1

conformer: shape, energy above the lowest (kJ/mol)
- 1: C1-S2-C4-C5 169°; S2-C4-C5-O6 -77°; C4-C5-O6-H21 56°; S2-C4-C7-O8 -87°; C4-C7-O8-C9 178°; hydrogen bond O6-H···O3 1.97 Å, 0.00
- 2: C1-S2-C4-C5 173°; S2-C4-C5-O6 -76°; C4-C5-O6-H21 54°; S2-C4-C7-O8 -85°; C4-C7-O8-C9 -74°; hydrogen bond O6-H···O3 1.99 Å, 3.18
- 3: C1-S2-C4-C5 79°; S2-C4-C5-O6 72°; C4-C5-O6-H21 -62°; S2-C4-C7-O8 -47°; C4-C7-O8-C9 178°; hydrogen bond O6-H···O3 1.93 Å, 5.82
- 4: C1-S2-C4-C5 71°; S2-C4-C5-O6 71°; C4-C5-O6-H21 -58°; S2-C4-C7-O8 83°; C4-C7-O8-C9 -179°; hydrogen bond O6-H···O3 1.95 Å, 7.38
- 5: C1-S2-C4-C5 -57°; S2-C4-C5-O6 -40°; C4-C5-O6-H21 -56°; S2-C4-C7-O8 75°; C4-C7-O8-C9 -180°, 9.08

### NS(=O)(=O)[C@H]1COc2cc(Sc3cnccn3)ccc2C1

- 1: H22-N1-S2-O3 -2°; N1-S2-C5-C6 65°; C9-C10-S11-C12 -94°; C10-S11-C12-C13 -179°, 0.00
- 2: H22-N1-S2-O3 -3°; N1-S2-C5-C6 -61°; C9-C10-S11-C12 -85°; C10-S11-C12-C13 179°, 0.61
- 3: H22-N1-S2-O3 5°; N1-S2-C5-C6 177°; C9-C10-S11-C12 -91°; C10-S11-C12-C13 178°, 0.77
- 4: H22-N1-S2-O3 -128°; N1-S2-C5-C6 177°; C9-C10-S11-C12 85°; C10-S11-C12-C13 180°, 0.79
- 5: H22-N1-S2-O3 131°; N1-S2-C5-C6 -61°; C9-C10-S11-C12 -105°; C10-S11-C12-C13 -179°, 0.80